# Computed reaction energies (gas phase, 298.15 K, ±2 kJ/mol)

reaction	type	reaction enthalpy (kJ/mol)
CP(C)CC(=O)O + ClCl (chlorine) -> CP(C)C(Cl)C(=O)O + Cl (hydrogen chloride)	chlorination of a saturated carbon	-101
CS(=O)(=O)CC(=O)O + CO (methanol) -> COC(=O)CS(C)(=O)=O + O (water)	esterification with methanol	-25
CS(=O)CC(=O)O + C (methane) -> CC(=O)O (acetic acid) + CS(C)=O (dimethyl sulfoxide)	exchange of groups with methane	9